Computed enthalpies of homolysis (isolated molecules, 298.15 K, some bonds left out, ±0.6 kcal/mol):

CC(=O)NC1CCN(C2CC2)CC1

bond,radicals formed,enthalpy of homolysis (kcal/mol)
C-H,CC(=O)NC1CCN(C2[CH]C2)CC1 + [H],109.5
N-H,CC(=O)[N]C1CCN(C2CC2)CC1 + [H],107.4
C-H,CC(=O)NC1[CH]CN(C2CC2)CC1 + [H],100.8
C-H,CC(=O)NC1CCN([C]2CC2)CC1 + [H],99.7
C-H,[CH2]C(=O)NC1CCN(C2CC2)CC1 + [H],98.4
C-N,C[C]=O + [NH]C1CCN(C2CC2)CC1,97.2
C-N,CC([NH])=O + [CH]1CCN(C2CC2)CC1,96.8
C-H,CC(=O)N[C]1CCN(C2CC2)CC1 + [H],95.4
C-N,CC(=O)NC1CC[N]CC1 + [CH]1CC1,92.5
C-H,CC(=O)NC1C[CH]N(C2CC2)CC1 + [H],92.4
C-C,[CH3] + O=[C]NC1CCN(C2CC2)CC1,88.1

CC(=O)NC1CCN(C=O)CC1

bond,radicals formed,enthalpy of homolysis (kcal/mol)
N-H,CC(=O)[N]C1CCN(C=O)CC1 + [H],107.8
C-H,CC(=O)NC1[CH]CN(C=O)CC1 + [H],101.0
C-H,[CH2]C(=O)NC1CCN(C=O)CC1 + [H],98.8
C-N,C[C]=O + [NH]C1CCN(C=O)CC1,97.2
C-N,CC([NH])=O + O=CN1CC[CH]CC1,96.5
C-N,CC(=O)NC1CC[N]CC1 + [CH]=O,95.3
C-H,CC(=O)N[C]1CCN(C=O)CC1 + [H],95.2
C-H,CC(=O)NC1CCN([C]=O)CC1 + [H],94.4
C-H,CC(=O)NC1C[CH]N(C=O)CC1 + [H],94.0
C-C,[CH3] + O=[C]NC1CCN(C=O)CC1,88.7

CC(=O)NC1CCN(CO)CC1

bond,radicals formed,enthalpy of homolysis (kcal/mol)
N-H,CC(=O)[N]C1CCN(CO)CC1 + [H],107.5
O-H,CC(=O)NC1CCN(C[O])CC1 + [H],104.9
C-H,CC(=O)NC1[CH]CN(CO)CC1 + [H],100.9
C-H,[CH2]C(=O)NC1CCN(CO)CC1 + [H],97.9
C-N,C[C]=O + [NH]C1CCN(CO)CC1,96.2
C-N,CC([NH])=O + OCN1CC[CH]CC1,96.0
C-H,CC(=O)N[C]1CCN(CO)CC1 + [H],95.6
C-H,CC(=O)NC1CCN([CH]O)CC1 + [H],94.4
C-O,[CH2]N1CCC(NC(C)=O)CC1 + [OH],89.8
C-C,[CH3] + O=[C]NC1CCN(CO)CC1,87.6
C-N,CC(=O)NC1CC[N]CC1 + [CH2]O,82.2

CC(=O)NC1CCN(Cc2ccccc2)CC1

bond,radicals formed,enthalpy of homolysis (kcal/mol)
C-H,CC(=O)NC1CCN(Cc2cc[c]cc2)CC1 + [H],112.8
C-H,CC(=O)NC1CCN(Cc2[c]cccc2)CC1 + [H],112.7
C-H,CC(=O)NC1CCN(Cc2c[c]ccc2)CC1 + [H],112.5
N-H,CC(=O)[N]C1CCN(Cc2ccccc2)CC1 + [H],107.5
C-H,CC(=O)NC1[CH]CN(Cc2ccccc2)CC1 + [H],100.8
C-H,[CH2]C(=O)NC1CCN(Cc2ccccc2)CC1 + [H],98.4
C-N,C[C]=O + [NH]C1CCN(Cc2ccccc2)CC1,97.0
C-N,CC([NH])=O + [CH]1CCN(Cc2ccccc2)CC1,96.8
C-C,[CH2]N1CCC(NC(C)=O)CC1 + [c]1ccccc1,95.6
C-H,CC(=O)N[C]1CCN(Cc2ccccc2)CC1 + [H],95.3
C-H,CC(=O)NC1C[CH]N(Cc2ccccc2)CC1 + [H],91.4
C-C,[CH3] + O=[C]NC1CCN(Cc2ccccc2)CC1,88.1
C-H,CC(=O)NC1CCN([CH]c2ccccc2)CC1 + [H],84.6
C-N,CC(=O)NC1CC[N]CC1 + [CH2]c1ccccc1,70.3

CC(=O)NC1CCN(Cl)CC1

bond,radicals formed,enthalpy of homolysis (kcal/mol)
N-H,CC(=O)[N]C1CCN(Cl)CC1 + [H],107.5
C-H,CC(=O)NC1[CH]CN(Cl)CC1 + [H],100.8
C-H,[CH2]C(=O)NC1CCN(Cl)CC1 + [H],98.5
C-N,C[C]=O + [NH]C1CCN(Cl)CC1,97.3
C-N,CC([NH])=O + ClN1CC[CH]CC1,96.4
C-H,CC(=O)N[C]1CCN(Cl)CC1 + [H],95.3
C-C,[CH3] + O=[C]NC1CCN(Cl)CC1,88.5
Cl-N,CC(=O)NC1CC[N]CC1 + [Cl],59.5

CC(=O)NC1CCN(N(C)C)CC1

bond,radicals formed,enthalpy of homolysis (kcal/mol)
N-H,CC(=O)[N]C1CCN(N(C)C)CC1 + [H],104.8
C-H,CC(=O)NC1[CH]CN(N(C)C)CC1 + [H],98.0
C-H,[CH2]C(=O)NC1CCN(N(C)C)CC1 + [H],96.8
C-N,C[C]=O + CN(C)N1CCC([NH])CC1,94.6
C-N,CC([NH])=O + CN(C)N1CC[CH]CC1,94.1
C-H,CC(=O)N[C]1CCN(N(C)C)CC1 + [H],92.6
C-H,CC(=O)NC1C[CH]N(N(C)C)CC1 + [H],92.2
C-H,[CH2]N(C)N1CCC(NC(C)=O)CC1 + [H],90.9
C-C,[CH3] + CN(C)N1CCC(N[C]=O)CC1,85.4
C-N,C[N]N1CCC(NC(C)=O)CC1 + [CH3],61.0
N-N,CC(=O)NC1CC[N]CC1 + C[N]C,55.5

CC(=O)NC1CCN(O)CC1

bond,radicals formed,enthalpy of homolysis (kcal/mol)
N-H,CC(=O)[N]C1CCN(O)CC1 + [H],107.4
C-H,CC(=O)NC1[CH]CN(O)CC1 + [H],100.6
C-H,[CH2]C(=O)NC1CCN(O)CC1 + [H],98.4
C-N,C[C]=O + [NH]C1CCN(O)CC1,97.1
C-N,CC([NH])=O + ON1CC[CH]CC1,96.5
C-H,CC(=O)N[C]1CCN(O)CC1 + [H],95.3
C-H,CC(=O)NC1C[CH]N(O)CC1 + [H],94.2
C-C,[CH3] + O=[C]NC1CCN(O)CC1,88.3
O-H,CC(=O)NC1CCN([O])CC1 + [H],75.1
N-O,CC(=O)NC1CC[N]CC1 + [OH],63.7

CC(=O)NC1CCN(OC(C)=O)CC1

bond,radicals formed,enthalpy of homolysis (kcal/mol)
N-H,CC(=O)[N]C1CCN(OC(C)=O)CC1 + [H],106.8
C-H,[CH2]C(=O)ON1CCC(NC(C)=O)CC1 + [H],99.9
C-H,CC(=O)NC1[CH]CN(OC(C)=O)CC1 + [H],99.4
C-H,[CH2]C(=O)NC1CCN(OC(C)=O)CC1 + [H],97.1
C-N,C[C]=O + CC(=O)ON1CCC([NH])CC1,95.9
C-N,CC([NH])=O + CC(=O)ON1CC[CH]CC1,95.2
C-H,CC(=O)NC1C[CH]N(OC(C)=O)CC1 + [H],94.2
C-H,CC(=O)N[C]1CCN(OC(C)=O)CC1 + [H],93.8
C-C,CC(=O)NC1CCN(O[C]=O)CC1 + [CH3],91.2
C-C,[CH3] + CC(=O)ON1CCC(N[C]=O)CC1,88.4
C-O,CC(=O)NC1CCN([O])CC1 + C[C]=O,65.4
N-O,CC(=O)NC1CC[N]CC1 + CC([O])=O,54.0